Conformers (computed, isolated molecules, atoms numbered as in the SMILES, hydrogens last, from a machine-learned potential, ±0.1 kcal/mol)

**CC(=O)[C@]1(B(O)O)OC[C@@](O)(Br)[C@H]([N+](=O)[O-])S1**

conformer: shape | energy above the lowest (kcal/mol)
1: C1-C2-C4-B5 96°; C2-C4-B5-O6 88°; C4-B5-O6-H21 1°; C4-B5-O7-H22 -2°; C9-C10-O11-H25 -164°; C2 on C4 equatorial; B5 on C4 axial; O11 on C10 axial; Br12 on C10 equatorial; N14 on C13 equatorial; hydrogen bond O11-H···O15 1.92 Å | 0.00
2: C1-C2-C4-B5 139°; C2-C4-B5-O6 -65°; C4-B5-O6-H21 178°; C4-B5-O7-H22 -177°; C9-C10-O11-H25 -162°; C2 on C4 equatorial; B5 on C4 axial; O11 on C10 axial; Br12 on C10 equatorial; N14 on C13 equatorial; hydrogen bond O11-H···O16 1.90 Å | 3.40
3: C1-C2-C4-B5 -62°; C2-C4-B5-O6 44°; C4-B5-O6-H21 178°; C4-B5-O7-H22 7°; C9-C10-O11-H25 60°; hydrogen bond O7-H···O8 2.13 Å | 5.50
4: C1-C2-C4-B5 89°; C2-C4-B5-O6 17°; C4-B5-O6-H21 174°; C4-B5-O7-H22 -175°; C9-C10-O11-H25 -163°; hydrogen bond O11-H···O15 1.87 Å | 5.76

**CC(=O)N/C(O)=C/C(=O)Cc1cccs1**

1: C1-C2-N4-C5 -177°; C2-N4-C5-O6 178°; N4-C5-O6-H20 -180°; C5-C7-C8-O9 0°; C7-C8-C10-C11 -63°; hydrogen bond O6-H···O9 1.56 Å | 0.00
2: C1-C2-N4-C5 -177°; C2-N4-C5-O6 178°; N4-C5-O6-H20 -180°; C5-C7-C8-O9 0°; C7-C8-C10-C11 -75°; hydrogen bond O6-H···O9 1.56 Å | 0.25
3: C1-C2-N4-C5 178°; C2-N4-C5-O6 179°; N4-C5-O6-H20 -180°; C5-C7-C8-O9 0°; C7-C8-C10-C11 -72°; hydrogen bond O6-H···O9 1.56 Å | 0.26
4: C1-C2-N4-C5 179°; C2-N4-C5-O6 -180°; N4-C5-O6-H20 -180°; C5-C7-C8-O9 1°; C7-C8-C10-C11 77°; hydrogen bond O6-H···O9 1.56 Å | 0.27
5: C1-C2-N4-C5 0°; C2-N4-C5-O6 -1°; N4-C5-O6-H20 180°; C5-C7-C8-O9 -1°; C7-C8-C10-C11 -10°; hydrogen bond O6-H···O9 1.47 Å | 0.84

**CC(=O)N/C(O)=C\C(=O)Cc1cccs1**

1: C1-C2-N4-C5 180°; C2-N4-C5-O6 0°; N4-C5-O6-H20 0°; C5-C7-C8-O9 0°; C7-C8-C10-C11 64°; hydrogen bond N4-H···O9 1.76 Å; hydrogen bond O6-H···O3 1.67 Å | 0.00
2: C1-C2-N4-C5 179°; C2-N4-C5-O6 0°; N4-C5-O6-H20 0°; C5-C7-C8-O9 0°; C7-C8-C10-C11 -73°; hydrogen bond N4-H···O9 1.75 Å; hydrogen bond O6-H···O3 1.67 Å | 0.22
3: C1-C2-N4-C5 179°; C2-N4-C5-O6 1°; N4-C5-O6-H20 0°; C5-C7-C8-O9 0°; C7-C8-C10-C11 65°; hydrogen bond N4-H···O9 1.76 Å; hydrogen bond O6-H···O3 1.67 Å | 0.23
4: C1-C2-N4-C5 -180°; C2-N4-C5-O6 1°; N4-C5-O6-H20 0°; C5-C7-C8-O9 -1°; C7-C8-C10-C11 -83°; hydrogen bond N4-H···O9 1.75 Å; hydrogen bond O6-H···O3 1.67 Å | 0.27
5: C1-C2-N4-C5 -178°; C2-N4-C5-O6 0°; N4-C5-O6-H20 -1°; C5-C7-C8-O9 0°; C7-C8-C10-C11 -148°; hydrogen bond N4-H···O9 1.74 Å; hydrogen bond O6-H···O3 1.67 Å | 1.08